Reaction energies, calculated (gas phase, 298.15 K, ±0.6 kcal/mol)

reaction	type	reaction enthalpy (kcal/mol)	Gibbs energy of reaction (kcal/mol)	log10 K
CC(=O)OCOCF + C -> CC + O=COCOCF	exchange of groups with methane	11.4	10.8	-7.9
CSN1C=CC=CC1 + Br -> CSN1C=CC(Br)CC1	addition of hydrogen bromide to the C=C bond	-17.7	-6.5	4.8
O=C=CCCl + ClCl -> O=C=CC(Cl)Cl + Cl	chlorination of a saturated carbon	-25.2	-24.7	18.1
C=CC=CC=CB(O)O + C -> C=CC=C + CC=CB(O)O	exchange of groups with methane	9.7	8.0	-5.8
CSC(C)(C)CO + ClCl -> CC(C)(CO)SCCl + Cl	chlorination of a saturated carbon	-26.1	-25.1	18.4
C=CNC(C=C)C(=O)O + Cl -> C=CNC(CCCl)C(=O)O	addition of hydrogen chloride to the C=C bond	-13.1	-2.2	1.6
OCCCCO + ClCl -> OCCC(Cl)CO + Cl	chlorination of a saturated carbon	-32.3	-31.1	22.8
O=CCOCC=O + OO -> O=CCOCC(=O)O + O	oxidation of the C(=O)-H group with hydrogen peroxide	-88.3	-88.3	64.7
OCCC1OCCO1 + C -> CCC1OCCO1 + CO	exchange of groups with methane	7.0	4.4	-3.2
CC(C)c1nnnn1C + ClCl -> CC(C)c1nnnn1CCl + Cl	chlorination of a saturated carbon	-25.9	-24.8	18.2
C=Cc1csc(S)n1 + O[N+](=O)[O-] -> C=Cc1nc(S)sc1[N+](=O)[O-] + O	nitration of the aromatic ring with nitric acid	-24.1	-22.7	16.6